## Enthalpies of isomers of C8H12O3, computed (isolated molecules, 298.15 K, machine-learned potential, ±0.009 eV)

isomer: ΔH relative to the lowest isomer listed (eV)
- CC(=O)[C@@H]1CO[C@H](C(C)=O)C1: 0.000
- CC(=O)[C@@H]1CO[C@@H](C(C)=O)C1: 0.077